## Geometry, calculated (gas phase, Å, at the energy minimum)

14
C3H6BBrO3
H -3.3983 -1.0005 0.5860
H -1.1578 1.5423 -0.1209
H 2.0214 0.3789 -1.2282
O 0.7937 1.8414 -0.4631
C 2.0488 1.2982 -0.6501
Br 2.9464 0.8476 1.0338
H 0.7846 -0.8337 0.0431
H -0.6502 -2.8489 0.6322
O -2.6644 -0.4201 0.3757
B -1.4792 -1.0946 0.3681
O -1.5121 -2.4352 0.6424
C -0.1714 -0.3251 0.0548
H 2.6674 2.0567 -1.1090
C -0.2289 0.9932 -0.1647

Structure: OB(O)/C=C/OCBr

21
C6H11BO3
H -2.4843 -0.4679 2.6666
H 0.8550 1.1517 -1.2861
O 3.6969 0.6307 -2.5582
C -2.7272 0.2101 1.8616
H 3.7078 1.5096 -2.9426
C 1.2547 -1.2986 -0.4694
H -1.2126 -1.8607 0.1422
O 0.2115 -0.4380 -0.3018
B 2.5426 0.4166 -1.8620
C -1.9109 0.1142 0.6033
H -0.8166 1.3164 2.1029
H -2.1035 2.2428 1.2085
C -1.7299 1.2829 1.5276
H -2.4245 0.2993 -0.3295
H -0.4352 -1.0984 1.5459
C 2.3413 -0.9625 -1.1730
C -0.8360 -0.9167 0.5441
H 1.1237 -2.2647 0.0076
H -3.7763 0.4389 1.7628
H 3.1033 -1.7262 -1.2468
O 1.6202 1.4202 -1.8038

Structure: OB(O)/C=C\OCC1CC1